Enthalpies of isomers (calculated, gas phase, 298.15 K)

C4H6N2O3 (±0.4 kcal/mol)

isomer: ΔH relative to the lowest isomer listed (kcal/mol)
CO[C@H]1NC(=O)NC1=O: 0.0
C=NOC(=O)CC(N)=O: 38.5
N#CC[C@H](NO)C(=O)O: 45.7
OCCOc1cnno1: 72.9
NCC(=C=O)C[N+](=O)[O-]: 99.9
C=CC[C@H](N=O)[N+](=O)[O-]: 146.9

C6H10O2 (±0.18 kcal/mol)

OOC/C=C\C1CC1: 0.0
OOC/C=C/C1CC1: 0.3

C6H12N2 (±0.18 kcal/mol)

C=CC/N=C/CCN: 0.0
C=CC/N=C\CCN: 4.5

C8H13NO3 (±0.5 kcal/mol)

CC(=O)NC[C@H](CC=O)C(C)=O: 0.0
O=N[C@H](CC(=O)O)CC1CCC1: 63.0
O=CC[C@H](CCC1CC1)[N+](=O)[O-]: 91.9

C14H18F2N2O (±0.3 kcal/mol)

C[C@H]1C[C@H]2CC[C@H](COc3cc(C(F)F)ncn3)[C@H]21: 0.0
C[C@H]1C[C@H]2CC[C@@H](COc3cc(C(F)F)ncn3)[C@H]21: 2.5
C[C@H]1C[C@H]2CC[C@@H](COc3cc(C(F)F)ncn3)[C@@H]21: 18.8
C[C@H]1C[C@H]2CC[C@H](COc3cc(C(F)F)ncn3)[C@@H]21: 19.2

C14H30N2O2SSi (±0.3 kcal/mol)

C[Si](C)(C)[C@]1(CC[C@H]2CCN[C@@H]2S(C)(=O)=O)CCNC1: 0.0
C[Si](C)(C)[C@]1(CC[C@@H]2CCN[C@H]2S(C)(=O)=O)CCNC1: 0.5
C[Si](C)(C)[C@]1(CC[C@@H]2CCN[C@@H]2S(C)(=O)=O)CCNC1: 1.7
C[Si](C)(C)[C@]1(CC[C@H]2CCN[C@H]2S(C)(=O)=O)CCNC1: 2.0

C11H11F3N2O2 (±0.3 kcal/mol)

C#C[C@@]1(C(N)=O)CC[C@@](C#N)(OC(F)(F)F)CC1: 0.0
C#C[C@@]1(C(N)=O)CC[C@](C#N)(OC(F)(F)F)CC1: 1.1

C10H21FOSi (±0.2 kcal/mol)

CCO[C@H]1CCC[C@H]1[Si](C)(C)CF: 0.0
CCO[C@H]1CCC[C@@H]1[Si](C)(C)CF: 1.1